# Reaction thermochemistry (calculated, isolated molecules, 298.15 K, ±0.017 to 0.04 eV)

reaction: reaction enthalpy (eV)
- NCC=NCC(N)=O → N#CCN=CCN + O: 0.954
- N#CCN=Cc1ccc(C(F)(F)F)cc1[N+](=O)[O-] + O → N#CCN=Cc1ccc(C(F)(F)F)cc1 + O[N+](=O)[O-]: 1.047
- N#Cc1ccc(C=NCC2CO2)cc1[N+](=O)[O-] + O → N#Cc1ccc(C=NCC2CO2)cc1 + O[N+](=O)[O-]: 1.010
- N#Cc1ccc(C=NCC=NO)cc1 + O → N#Cc1ccc(C=NCC=O)cc1 + NO: 0.588
- N#Cc1ccc(CN=C[N+](=O)[O-])c(Cl)c1 + Cl → N#Cc1ccc(CN=C[N+](=O)[O-])cc1 + ClCl: 1.215
- N + O=C(O)C=NCc1ccncc1 → NC(=O)C=NCc1ccncc1 + O: -0.184
- CCN=CBr + NC=O → NC(=O)CN=CBr + C: -0.371
- CNC(=O)C=NCC(N)=O + O → NC(=O)CN=CC(=O)O + CN: 0.460
- NC(=O)C(Cl)N=CCO + Cl → NC(=O)CN=CCO + ClCl: 1.145
- NC(=O)CN=CC(Cl)c1ccccc1 + Cl → NC(=O)CN=CCc1ccccc1 + ClCl: 1.200
- NCNCN → NC=NCN + [H][H]: 0.492
- COC(=O)CN=CCN + O → NCC=NCC(=O)O + CO: 0.210